Electron affinities of radicals (calculated, gas phase, 298.15 K, ±2 kJ/mol)

| radical | anion | electron affinity (kJ/mol) |
| --- | --- | --- |
| [C]#CCNC(=O)C(C[N+](=O)[O-])C(C)C | [C-]#CCNC(=O)C(C[N+](=O)[O-])C(C)C | 344.2 |
| C#CC[N]C(=O)C(C[N+](=O)[O-])C(C)C | C#CC[N-]C(=O)C(C[N+](=O)[O-])C(C)C | 336.4 |
| C#CCNC(=O)[C](C[N+](=O)[O-])C(C)C | C#CCNC(=O)[C-](C[N+](=O)[O-])C(C)C | 226.4 |